Bonds broken and formed, computed (isolated molecules, 298.15 K, bond dissociation enthalpies in kcal/mol, from a machine-learned potential, ±0.6 kcal/mol):

CC(=O)C(N)C(=O)NCN(C)C + N -> CN(C)CNC(=O)C(N)C(N)=O + C: ΔH -15.1 kcal/mol
  broken: C-C in CC(=O)C(N)C(=O)NCN(C)C 88.9, N-H in N 107.2
  formed: C-N in CN(C)CNC(=O)C(N)C(N)=O 106.5, C-H in C 104.7